Computed bond strengths (isolated molecules, 298.15 K, some bonds left out, from a machine-learned potential, ±0.6 kcal/mol)

Cc1ccc2cc[nH]c2c1

bond,radicals formed,bond dissociation enthalpy (kcal/mol)
C-H,[CH2]c1ccc2cc[nH]c2c1 + [H] (hydrogen atom),88.6
N-H,Cc1ccc2c(c1)[N]C=C2 + [H] (hydrogen atom),91.5
C-C,[CH3] (methyl radical) + [c]1ccc2cc[nH]c2c1,103.2
C-H,Cc1[c]cc2cc[nH]c2c1 + [H] (hydrogen atom),112.8
C-H,Cc1c[c]c2cc[nH]c2c1 + [H] (hydrogen atom),112.8
C-H,Cc1[c]c2[nH]ccc2cc1 + [H] (hydrogen atom),113.4
C-H,Cc1ccc2c[c][nH]c2c1 + [H] (hydrogen atom),119.1
C-H,Cc1ccc2[c]c[nH]c2c1 + [H] (hydrogen atom),119.8

Clc1c[nH]c2cc(-c3ccccc3)ccc12

bond,radicals formed,bond dissociation enthalpy (kcal/mol)
N-H,ClC1=C[N]c2cc(-c3ccccc3)ccc21 + [H] (hydrogen atom),88.0
C-Cl,[Cl] (chlorine atom) + [c]1c[nH]c2cc(-c3ccccc3)ccc12,102.0
C-H,Clc1c[nH]c2cc(-c3[c]cccc3)ccc12 + [H] (hydrogen atom),112.3
C-H,Clc1c[nH]c2cc(-c3c[c]ccc3)ccc12 + [H] (hydrogen atom),112.5
C-H,Clc1c[nH]c2cc(-c3cc[c]cc3)ccc12 + [H] (hydrogen atom),113.0
C-H,Clc1c[nH]c2cc(-c3ccccc3)[c]cc12 + [H] (hydrogen atom),113.1
C-H,Clc1c[nH]c2[c]c(-c3ccccc3)ccc12 + [H] (hydrogen atom),113.7
C-H,Clc1c[nH]c2cc(-c3ccccc3)c[c]c12 + [H] (hydrogen atom),114.1
C-C,Clc1c[nH]c2c[c]ccc12 + [c]1ccccc1 (phenyl radical),118.3